## Conformers of N#CC/C=N\C(=O)CC(F)F (calculated, gas phase, atoms numbered as in the SMILES, hydrogens last, from a machine-learned potential, ±0.4 kJ/mol)

conformer: shape, ΔE (kJ/mol)
- 1: C2-C3-C4-N5 -156°; C4-N5-C6-O7 -70°; N5-C6-C8-C9 -140°; C6-C8-C9-F10 -179°, 0.0
- 2: C2-C3-C4-N5 167°; C4-N5-C6-O7 62°; N5-C6-C8-C9 42°; C6-C8-C9-F10 173°, 1.6
- 3: C2-C3-C4-N5 150°; C4-N5-C6-O7 68°; N5-C6-C8-C9 81°; C6-C8-C9-F10 54°, 4.9